Bond dissociation enthalpies, calculated (gas phase, 298.15 K, ±2 kJ/mol):

**C=CCC=CC(C=O)C1CC1**

| bond | radicals formed | bond dissociation enthalpy (kJ/mol) |
| --- | --- | --- |
| C-C | [CH]=C (vinyl radical) + [CH2]C=CC(C=O)C1CC1 | 358.9 |
| C-C | [CH2]C=C (allyl radical) + [CH]=CC(C=O)C1CC1 | 362.3 |
| C-C | [CH]=CCC=C + O=C[CH]C1CC1 | 363.9 |
| C-C | C=CCC=C[CH]C1CC1 + [CH]=O (formyl radical) | 276.5 |
| C-C | C=CCC=C[CH]C=O + [CH]1CC1 | 320.0 |
| C-H | [CH]=CCC=CC(C=O)C1CC1 + [H] (hydrogen atom) | 465.0 |
| C-H | C=[C]CC=CC(C=O)C1CC1 + [H] (hydrogen atom) | 452.2 |
| C-H | C=C[CH]C=CC(C=O)C1CC1 + [H] (hydrogen atom) | 314.8 |
| C-H | C=CC[C]=CC(C=O)C1CC1 + [H] (hydrogen atom) | 455.2 |
| C-H | C=CCC=[C]C(C=O)C1CC1 + [H] (hydrogen atom) | 456.1 |
| C-H | C=CCC=C[C](C=O)C1CC1 + [H] (hydrogen atom) | 322.2 |
| C-H | C=CCC=CC([C]=O)C1CC1 + [H] (hydrogen atom) | 371.9 |
| C-H | C=CCC=CC(C=O)[C]1CC1 + [H] (hydrogen atom) | 446.8 |
| C-H | C=CCC=CC(C=O)C1[CH]C1 + [H] (hydrogen atom) | 456.1 |

**CN(C)C=CC=CN**

| bond | radicals formed | bond dissociation enthalpy (kJ/mol) |
| --- | --- | --- |
| C-N | [CH3] (methyl radical) + C[N]C=CC=CN | 243.1 |
| C-N | C[N]C + [CH]=CC=CN | 399.1 |
| C-C | [CH]=CN(C)C + [CH]=CN | 494.1 |
| C-N | [CH]=CC=CN(C)C + [NH2] (amino radical) | 425.2 |
| C-H | [CH2]N(C)C=CC=CN + [H] (hydrogen atom) | 376.7 |
| C-H | CN(C)[C]=CC=CN + [H] (hydrogen atom) | 427.8 |
| C-H | CN(C)C=[C]C=CN + [H] (hydrogen atom) | 416.1 |
| C-H | CN(C)C=C[C]=CN + [H] (hydrogen atom) | 432.4 |
| C-H | CN(C)C=CC=[C]N + [H] (hydrogen atom) | 446.9 |
| N-H | CN(C)C=CC=C[NH] + [H] (hydrogen atom) | 323.5 |

**C=Cc1ccc2c(C(F)(F)F)c[nH]c2c1**

| bond | radicals formed | bond dissociation enthalpy (kJ/mol) |
| --- | --- | --- |
| C-C | [CH]=C (vinyl radical) + FC(F)(F)c1c[nH]c2c[c]ccc12 | 487.1 |
| C-C | C=Cc1ccc2[c]c[nH]c2c1 + F[C](F)F | 498.1 |
| C-F | C=Cc1ccc2c([C](F)F)c[nH]c2c1 + [F] (fluorine atom) | 507.7 |
| C-H | [CH]=Cc1ccc2c(C(F)(F)F)c[nH]c2c1 + [H] (hydrogen atom) | 464.8 |
| C-H | C=[C]c1ccc2c(C(F)(F)F)c[nH]c2c1 + [H] (hydrogen atom) | 431.1 |
| C-H | C=Cc1[c]cc2c(C(F)(F)F)c[nH]c2c1 + [H] (hydrogen atom) | 471.5 |
| C-H | C=Cc1c[c]c2c(C(F)(F)F)c[nH]c2c1 + [H] (hydrogen atom) | 477.0 |
| C-H | C=Cc1ccc2c(C(F)(F)F)[c][nH]c2c1 + [H] (hydrogen atom) | 505.4 |
| N-H | C=Cc1ccc2c(c1)[N]C=C2C(F)(F)F + [H] (hydrogen atom) | 392.1 |
| C-H | C=Cc1[c]c2[nH]cc(C(F)(F)F)c2cc1 + [H] (hydrogen atom) | 476.2 |